## Computed tautomeric equilibria (isolated molecules, 298.15 K, machine-learned potential, ±0.5 kcal/mol)

| tautomer A | tautomer B | ΔH (A to B) (kcal/mol) | ΔG (A to B) (kcal/mol) |
| --- | --- | --- | --- |
| C#CCC=C(O)CNC(=C)O | C#CCCC(O)=CNC(C)=O | -28.9 | -29.0 |
| C#CCCC(O)=CNC(=C)O | C#CCCC(O)=CNC(C)=O | -26.6 | -26.5 |
| C#CCCC(O)=CN=C(C)O | C#CCCC(O)=CNC(C)=O | -11.0 | -10.2 |
| C#CCCC(=O)CNC(C)=O | C#CCCC(O)=CNC(C)=O | 6.6 | 8.3 |
| CC(O)=NC(N)C(=O)OCCN | CC(=O)NC(N)C(=O)OCCN | -10.7 | -11.0 |
| C=C(O)N=C(N)C(O)OCCN | CC(=O)NC(N)C(=O)OCCN | -32.7 | -33.1 |
| C=C(O)NC(N)=C(O)OCCN | CC(=O)NC(N)C(=O)OCCN | -47.3 | -48.1 |
| CC(O)=NC(=N)C(O)OCCN | CC(=O)NC(N)C(=O)OCCN | -20.8 | -22.6 |
| C=C(O)Oc1ccc2cccc(CN)c2c1 | CC(=O)Oc1ccc2cccc(CN)c2c1 | -24.5 | -24.9 |